Conformers, computed (gas phase, atoms numbered as in the SMILES, hydrogens last, from a machine-learned potential, ±0.004 eV)

**Cc1nncc(N(O)CO)c1Br**

conformer	shape	ΔE (eV)
1	C5-C6-N7-O8 -15°; C6-N7-O8-H17 -114°; C6-N7-C9-O10 -61°; N7-C9-O10-H20 -66°	0.000
2	C5-C6-N7-O8 -119°; C6-N7-O8-H17 -103°; C6-N7-C9-O10 -65°; N7-C9-O10-H20 -63°	0.021
3	C5-C6-N7-O8 -14°; C6-N7-O8-H17 -114°; C6-N7-C9-O10 171°; N7-C9-O10-H20 71°	0.054
4	C5-C6-N7-O8 119°; C6-N7-O8-H17 105°; C6-N7-C9-O10 -172°; N7-C9-O10-H20 -66°	0.131
5	C5-C6-N7-O8 -117°; C6-N7-O8-H17 -105°; C6-N7-C9-O10 66°; N7-C9-O10-H20 61°	0.138

**Cc1nncc(/N=N/c2ccno2)n1**

conformer	shape	ΔE (eV)
1	C5-C6-N7-N8 -15°; N7-N8-C9-C10 1°	0.000
2	C5-C6-N7-N8 146°; N7-N8-C9-C10 178°	0.050
3	C5-C6-N7-N8 152°; N7-N8-C9-C10 -180°	0.050
4	C5-C6-N7-N8 148°; N7-N8-C9-C10 -4°	0.053

**Cc1nncc(O[C@H]2CCCN2C(F)(F)F)n1**

conformer	shape	ΔE (eV)
1	C5-C6-O7-C8 175°; C6-O7-C8-C9 86°; C11-N12-C13-F14 -178°	0.000
2	C5-C6-O7-C8 173°; C6-O7-C8-C9 137°; C11-N12-C13-F14 49°	0.036
3	C5-C6-O7-C8 171°; C6-O7-C8-C9 156°; C11-N12-C13-F14 172°	0.043
4	C5-C6-O7-C8 170°; C6-O7-C8-C9 162°; C11-N12-C13-F14 -67°	0.072

**Cc1nncc(P(C)C)c1NC(=O)n1cccn1**

conformer	shape	ΔE (eV)
1	C5-C6-P7-C8 4°; C6-C10-N11-C12 121°; C10-N11-C12-O13 6°; N11-C12-N14-C15 -178°	0.000
2	C5-C6-P7-C8 -37°; C6-C10-N11-C12 54°; C10-N11-C12-O13 -6°; N11-C12-N14-C15 176°	0.017
3	C5-C6-P7-C8 138°; C6-C10-N11-C12 -50°; C10-N11-C12-O13 8°; N11-C12-N14-C15 -177°	0.098

**Cc1nncc2c(N)ccc(N(C)C)c12**

conformer	shape	ΔE (eV)
1	C6-C7-N8-H20 -168°; C10-C11-N12-C13 -23°	0.000
2	C6-C7-N8-H20 165°; C10-C11-N12-C13 103°	0.020

**Cc1nncc2c1[C@H](CO)[C@H](C)[C@H]2Br**

conformer	shape	ΔE (eV)
1	C7-C8-C9-O10 -58°; C8-C9-O10-H22 171°	0.000
2	C7-C8-C9-O10 167°; C8-C9-O10-H22 -178°	0.075
3	C7-C8-C9-O10 -175°; C8-C9-O10-H22 -174°	0.079
4	C7-C8-C9-O10 62°; C8-C9-O10-H22 72°	0.101
5	C7-C8-C9-O10 -45°; C8-C9-O10-H22 -179°	0.108